(CsI)8 clusters by shape (machine-learned potential, ±0.4 kcal/mol), calculated:

shape                        neighbours per atom  length × width × height (Å)  energy above the lowest (kcal/mol)
block of 2 × 2 × 4 atoms     3.5                  11.1 × 3.8 × 3.8             0.0
stack of 2 rings of 8 atoms  3.0                  8.9 × 8.8 × 3.7              20.0
hollow cage                  3.0                  9.9 × 6.4 × 6.4              16.9

Lowest (Å):
atom,x,y,z
Cs,0.983,5.266,2.517
I,-3.749,0.520,-2.335
Cs,-4.974,-4.611,1.202
I,1.751,5.351,-1.026
Cs,-6.417,-1.941,-2.846
I,-4.145,-4.721,-2.328
Cs,0.559,0.128,2.486
I,1.375,0.121,-1.168
I,-7.303,-1.882,0.671
Cs,4.020,2.569,-0.511
I,3.311,2.536,3.045
Cs,-1.000,2.964,-1.682
I,-2.217,-2.300,1.896
Cs,-1.384,-2.324,-1.753
I,-1.822,2.970,1.969
Cs,-4.583,0.543,1.312


(LiCl)6 clusters by shape (±0.4 kcal/mol):

| shape | neighbours per atom | length × width × height (Å) | energy above the lowest (kcal/mol) |
| --- | --- | --- | --- |
| flat sheet | 2.7 | 11.0 × 2.9 × 0.0 | 27.3 |
| six-sided drum | 3.0 | 4.7 × 4.1 × 2.7 | 0.0 |
| flat ring | 2.0 | 8.6 × 7.8 × 0.1 | 43.0 |
| block of 2 × 2 × 3 atoms | 3.3 | 4.7 × 2.8 × 2.7 | 1.6 |

Lowest (Å):
Cl -0.415 2.521 -1.422
Li 1.569 1.661 -0.727
Cl 0.227 -2.261 1.040
Li -0.808 2.087 0.833
Li -1.757 -1.398 0.348
Li 0.617 -1.824 -1.215
Cl 2.399 -0.419 -1.105
Cl 1.288 1.643 1.586
Cl -2.588 0.682 0.727
Cl -1.483 -1.383 -1.965
Li -1.898 0.801 -1.495
Li 1.709 -0.541 1.117